**Computed bond strengths of C=CCC1CCC(CCl)C1=O (isolated molecules, 298.15 K, from a machine-learned potential, ±0.5 kcal/mol)**

bond	radicals formed	bond dissociation enthalpy (kcal/mol)
C-C	vinyl radical, [CH]=C + [CH2]C1CCC(CCl)C1=O	100.9
C-C	allyl radical, [CH2]C=C + O=C1[CH]CCC1CCl	66.9
C-C	C=CCC1CC[CH]C1=O + [CH2]Cl	80.9
C-Cl	[CH2]C1CCC(CC=C)C1=O + chlorine atom, [Cl]	85.0
C-H	[CH]=CCC1CCC(CCl)C1=O + hydrogen atom, [H]	111.2
C-H	C=[C]CC1CCC(CCl)C1=O + hydrogen atom, [H]	107.9
C-H	C=C[CH]C1CCC(CCl)C1=O + hydrogen atom, [H]	86.4
C-H	C=CC[C]1CCC(CCl)C1=O + hydrogen atom, [H]	87.9
C-H	C=CCC1[CH]CC(CCl)C1=O + hydrogen atom, [H]	99.1
C-H	C=CCC1C[CH]C(CCl)C1=O + hydrogen atom, [H]	99.4
C-H	C=CCC1CC[C](CCl)C1=O + hydrogen atom, [H]	88.6
C-H	C=CCC1CCC([CH]Cl)C1=O + hydrogen atom, [H]	98.1